**Conformers of O=C[C@](CO)(C(=O)Oc1ccccc1)c1cnccc1C(F)F, computed (isolated molecules, atoms numbered as in the SMILES, hydrogens last, from a machine-learned potential, ±0.4 kJ/mol)**

conformer,shape,relative energy (kJ/mol)
1,O1-C2-C3-C4 3°; C2-C3-C4-O5 64°; C3-C4-O5-H27 -77°; C2-C3-C6-O7 -80°; C3-C6-O8-C9 179°; hydrogen bond O5-H···O1 2.27 Å,0.0
2,O1-C2-C3-C4 21°; C2-C3-C4-O5 70°; C3-C4-O5-H27 77°; C2-C3-C6-O7 -81°; C3-C6-O8-C9 -177°,7.3
3,O1-C2-C3-C4 -119°; C2-C3-C4-O5 -56°; C3-C4-O5-H27 -78°; C2-C3-C6-O7 134°; C3-C6-O8-C9 180°; hydrogen bond O5-H···O7 2.23 Å,7.6
4,O1-C2-C3-C4 -119°; C2-C3-C4-O5 60°; C3-C4-O5-H27 -169°; C2-C3-C6-O7 35°; C3-C6-O8-C9 -180°,8.6
5,O1-C2-C3-C4 -84°; C2-C3-C4-O5 69°; C3-C4-O5-H27 -44°; C2-C3-C6-O7 -149°; C3-C6-O8-C9 -178°; hydrogen bond O5-H···O1 2.23 Å,9.4